# Computed reaction energies (isolated molecules, 298.15 K, ±0.6 kcal/mol)

reaction	type	ΔH (kcal/mol)
Cc1ncc(F)o1 + OCNO -> ONC(O)c1ncc(F)o1 + C (methane)	reverse of the exchange of groups with methane	-0.3
O=C(O)C[N+](=O)[O-] + O=C=O (carbon dioxide) -> O=C(O)C(C(=O)O)[N+](=O)[O-]	reverse of the loss of carbon dioxide	14.2
C[Si](C)(C)NC(Cl)C(=O)O + Cl (hydrogen chloride) -> C[Si](C)(C)NCC(=O)O + ClCl (chlorine)	reverse of the chlorination of a saturated carbon	32.3